Reaction enthalpies from bond strengths, computed (isolated molecules, 298.15 K, bond dissociation enthalpies in kJ/mol, ±2 kJ/mol)

CN(C)CC(Br)CC#N + Cl -> CN(C)CC(Cl)Br + CC#N: ΔH 40.1 kJ/mol
  broken: C-C in CN(C)CC(Br)CC#N 344.1, Cl-H in Cl 431.1
  formed: C-Cl in CN(C)CC(Cl)Br 332.0, C-H in CC#N 403.1

COC(=O)C(Br)CC(F)F + ClCl -> FC(F)Cl + COC(=O)C(Br)CCl: ΔH -72.1 kJ/mol
  broken: C-C in COC(=O)C(Br)CC(F)F 388.1, Cl-Cl in ClCl 242.0
  formed: C-Cl in FC(F)Cl 360.9, C-Cl in COC(=O)C(Br)CCl 341.3

COC(=O)C(Br)CC1CCC1 + C -> CC(Br)CC1CCC1 + COC=O: ΔH 21.2 kJ/mol
  broken: C-C in COC(=O)C(Br)CC1CCC1 374.8, C-H in C 438.0
  formed: C-C in CC(Br)CC1CCC1 375.7, C-H in COC=O 415.9

COCC(Br)C1CCC1 + C -> CC + OCC(Br)C1CCC1: ΔH -35.8 kJ/mol
  broken: C-O in COCC(Br)C1CCC1 349.8, C-H in C 438.0
  formed: C-C in CC 376.5, O-H in OCC(Br)C1CCC1 447.1

COCC(Br)Cc1ccc(N)cc1 + S -> Nc1ccc(S)cc1 + COCC(C)Br: ΔH 21.2 kJ/mol
  broken: C-C in COCC(Br)Cc1ccc(N)cc1 430.7, S-H in S 380.5
  formed: C-S in Nc1ccc(S)cc1 369.9, C-H in COCC(C)Br 420.1